Relaxed molecules: calculated positions (Å); atoms in the order of the SMILES, hydrogens last

# CCNC(N)=S

Double bond: C4=S6

14
CCNC(N)=S
C 0.80 -1.76 0.36
C 0.93 -0.58 -0.59
N -0.25 0.26 -0.60
C -0.49 1.22 0.32
N -1.72 1.81 0.21
S 0.58 1.67 1.51
H 0.65 -1.41 1.38
H -0.04 -2.40 0.08
H 1.71 -2.37 0.34
H 1.77 0.05 -0.30
H 1.09 -0.92 -1.61
H -1.04 -0.06 -1.14
H -2.15 1.84 -0.70
H -1.83 2.63 0.77

# O[C@@H]1C=C(C2CC2)C1

Double bond: C3=C4

18
O[C@@H]1C=C(C2CC2)C1
O -2.05 1.43 2.06
C -1.94 0.48 1.02
C -0.76 -0.46 1.03
C -0.33 -0.08 -0.19
C 0.76 -0.48 -1.08
C 2.17 -0.04 -0.74
C 1.77 -1.48 -0.62
C -1.42 0.97 -0.36
H -1.17 1.80 2.20
H -2.91 -0.01 0.97
H -0.42 -1.20 1.74
H 0.52 -0.47 -2.13
H 2.82 0.24 -1.56
H 2.30 0.52 0.17
H 1.65 -1.88 0.38
H 2.16 -2.18 -1.34
H -1.07 2.00 -0.34
H -2.09 0.83 -1.21

# C[S@@](=O)C#CCCC(=O)O

Double bonds: S2=O3, C8=O9
Triple bond: C4#C5

18
C[S@@](=O)C#CCCC(=O)O
C 0.47 3.93 0.65
S -0.38 2.79 1.76
O -1.82 2.97 1.53
C 0.14 1.36 0.94
C 0.45 0.28 0.49
C 0.77 -1.02 -0.10
C -0.49 -1.81 -0.40
C -0.17 -3.14 -1.02
O 0.93 -3.54 -1.28
O -1.29 -3.85 -1.27
H 1.54 3.72 0.69
H 0.26 4.93 1.02
H 0.07 3.79 -0.35
H 1.35 -0.89 -1.01
H 1.41 -1.58 0.59
H -1.08 -1.98 0.50
H -1.14 -1.26 -1.08
H -1.01 -4.68 -1.67

# C=CO[C@@H](/C=C/[S@](C)=O)c1ccccc1

Double bonds: C1=C2, C5=C6, S7=O9
Aromatic bonds: C10:C11, C10:C15, C11:C12, C12:C13, C13:C14, C14:C15

29
C=CO[C@@H](/C=C/[S@](C)=O)c1ccccc1
C -0.73 -3.19 0.52
C 0.47 -2.64 0.73
O 0.80 -1.32 0.71
C -0.25 -0.40 0.50
C 0.25 0.96 0.88
C 1.49 1.24 1.27
S 1.93 2.93 1.58
C 2.33 2.69 3.32
O 0.68 3.73 1.53
C -0.74 -0.39 -0.93
C 0.15 -0.59 -1.98
C -0.29 -0.53 -3.30
C -1.63 -0.26 -3.57
C -2.52 -0.05 -2.52
C -2.08 -0.12 -1.21
H -1.61 -2.62 0.26
H -0.81 -4.26 0.60
H 1.34 -3.24 0.96
H -1.09 -0.66 1.16
H -0.46 1.78 0.79
H 2.27 0.50 1.36
H 1.44 2.34 3.83
H 3.15 1.98 3.41
H 2.63 3.66 3.71
H 1.19 -0.80 -1.77
H 0.40 -0.70 -4.11
H -1.98 -0.22 -4.59
H -3.56 0.15 -2.73
H -2.77 0.03 -0.39

# N[C@@H](O)Cc1ccncc1

Aromatic bonds: C5:C6, C5:C10, C6:C7, C7:N8, N8:C9, C9:C10

20
N[C@@H](O)Cc1ccncc1
N 2.16 1.00 -0.25
C 1.40 1.14 0.96
O 0.48 2.23 0.97
C 0.71 -0.18 1.32
C -0.30 -0.58 0.29
C 0.05 -1.38 -0.80
C -0.91 -1.68 -1.76
N -2.17 -1.25 -1.71
C -2.51 -0.50 -0.66
C -1.62 -0.14 0.35
H 1.55 0.76 -1.03
H 2.61 1.88 -0.48
H 2.10 1.39 1.76
H -0.18 2.05 0.29
H 1.48 -0.94 1.42
H 0.22 -0.04 2.28
H 1.06 -1.76 -0.90
H -0.65 -2.29 -2.61
H -3.54 -0.17 -0.62
H -1.96 0.46 1.18

# C(/C=C/[C@@H]1CO1)=C\c1ccccc1

Double bonds: C1=C7, C2=C3
Aromatic bonds: C8:C9, C8:C13, C9:C10, C10:C11, C11:C12, C12:C13

25
C(/C=C/[C@@H]1CO1)=C\c1ccccc1
C 0.02 -0.36 0.28
C -0.57 -1.46 1.02
C -0.02 -2.00 2.12
C -0.65 -3.10 2.87
C -0.40 -3.28 4.30
O 0.25 -4.12 3.35
C -0.54 0.17 -0.81
C -0.02 1.28 -1.61
C -0.80 1.77 -2.67
C -0.36 2.83 -3.45
C 0.87 3.41 -3.20
C 1.66 2.93 -2.16
C 1.22 1.87 -1.38
H 0.96 0.03 0.67
H -1.51 -1.86 0.64
H 0.92 -1.63 2.51
H -1.57 -3.49 2.46
H -1.15 -3.77 4.91
H 0.25 -2.58 4.81
H -1.49 -0.25 -1.15
H -1.77 1.31 -2.87
H -0.98 3.19 -4.26
H 1.22 4.23 -3.81
H 2.63 3.37 -1.97
H 1.85 1.51 -0.58

# N#CC[C@@H]1N[C@@H]1O

Triple bond: N1#C2

13
N#CC[C@@H]1N[C@@H]1O
N 2.66 1.96 0.71
C 1.57 1.59 0.66
C 0.20 1.08 0.62
C 0.17 -0.41 0.42
N 0.37 -0.87 -0.96
C -0.92 -1.05 -0.34
O -1.95 -0.27 -0.85
H -0.30 1.34 1.56
H -0.34 1.56 -0.19
H 0.64 -1.00 1.21
H 0.90 -1.74 -1.00
H -1.23 -2.05 -0.06
H -1.77 -0.15 -1.79

# COC/C=C/N(C)Cc1ccc(F)cc1

Double bond: C4=C5
Aromatic bonds: C9:C10, C9:C15, C10:C11, C11:C12, C12:C14, C14:C15

31
COC/C=C/N(C)Cc1ccc(F)cc1
C 0.99 -0.21 3.19
O 2.20 0.50 3.10
C 2.91 0.23 1.89
C 2.20 0.73 0.68
C 1.80 -0.10 -0.29
N 1.21 0.23 -1.50
C 0.87 1.62 -1.70
C 0.24 -0.73 -2.02
C -1.12 -0.63 -1.37
C -2.19 -0.05 -2.04
C -3.44 0.08 -1.44
C -3.59 -0.37 -0.14
F -4.78 -0.24 0.45
C -2.55 -0.95 0.56
C -1.31 -1.08 -0.06
H 1.16 -1.29 3.09
H 0.57 -0.01 4.16
H 0.28 0.09 2.41
H 3.08 -0.85 1.80
H 3.87 0.73 2.03
H 2.02 1.80 0.61
H 1.97 -1.17 -0.17
H 1.76 2.23 -1.58
H 0.11 1.97 -1.00
H 0.50 1.74 -2.72
H 0.65 -1.73 -1.88
H 0.14 -0.56 -3.09
H -2.06 0.30 -3.06
H -4.28 0.53 -1.95
H -2.71 -1.29 1.57
H -0.50 -1.53 0.48